Molecules relaxed and distorted: calculated positions (Å); atoms in the order of the SMILES, hydrogens last

**C=C[C@H](O/C=C/c1ccc(OC)cc1)C(C)=O**

7861 meV higher:
Positions:
C1 5.227 1.273 -1.513
C2 4.532 0.601 -0.490
C3 3.078 0.360 -0.455
O4 2.624 0.350 0.902
C5 1.212 0.254 0.842
C6 0.478 0.280 0.080
C7 -1.102 0.175 0.394
C8 -1.633 -0.213 1.593
C9 -2.978 -0.257 1.911
C10 -3.871 0.117 0.995
O11 -5.198 -0.035 1.270
C12 -6.175 0.380 0.195
C13 -3.448 0.445 -0.421
C14 -1.981 0.540 -0.604
C15 2.798 -0.969 -1.236
C16 2.977 -2.227 -0.346
O17 2.784 -0.986 -2.409
H18 4.715 1.661 -2.292
H19 6.279 1.362 -1.363
H20 5.209 0.238 0.479
H21 2.517 1.057 -1.093
H22 1.069 0.415 2.086
H23 0.598 0.271 -1.030
H24 -0.943 -0.567 2.304
H25 -3.387 -0.529 2.773
H26 -6.003 -0.088 -0.600
H27 -6.985 0.283 0.627
H28 -6.008 1.525 0.051
H29 -4.111 0.761 -1.238
H30 -1.706 0.921 -1.603
H31 2.166 -2.373 0.340
H32 3.020 -3.132 -0.928
H33 3.837 -2.114 0.286

Relaxed:
Positions:
C1 5.233 1.302 -1.398
C2 4.583 0.622 -0.458
C3 3.108 0.363 -0.505
O4 2.647 0.375 0.836
C5 1.300 0.327 1.017
C6 0.350 0.260 0.075
C7 -1.084 0.190 0.381
C8 -1.582 -0.261 1.613
C9 -2.939 -0.297 1.866
C10 -3.851 0.106 0.887
O11 -5.163 0.025 1.233
C12 -6.104 0.434 0.260
C13 -3.382 0.541 -0.347
C14 -2.009 0.574 -0.585
C15 2.865 -0.992 -1.188
C16 2.990 -2.221 -0.335
O17 2.625 -1.025 -2.372
H18 4.710 1.735 -2.240
H19 6.303 1.434 -1.353
H20 5.107 0.186 0.383
H21 2.603 1.126 -1.101
H22 1.068 0.355 2.072
H23 0.612 0.276 -0.975
H24 -0.901 -0.610 2.377
H25 -3.321 -0.651 2.812
H26 -6.033 -0.177 -0.641
H27 -7.081 0.297 0.713
H28 -5.969 1.484 -0.002
H29 -4.061 0.852 -1.126
H30 -1.654 0.914 -1.549
H31 2.133 -2.277 0.335
H32 3.017 -3.100 -0.971
H33 3.885 -2.167 0.286

**C#CCC[C@H](C)OC(=O)CSC**

413 meV higher:
Positions:
C1 1.499 1.303 3.434
C2 1.256 1.335 2.253
C3 1.013 1.311 0.829
C4 1.544 0.060 0.136
C5 1.219 -0.055 -1.326
C6 1.761 1.044 -2.194
O7 -0.197 0.041 -1.510
C8 -0.922 -1.101 -1.210
O9 -0.444 -2.120 -0.880
C10 -2.392 -0.809 -1.191
S11 -2.901 -0.023 0.328
C12 -2.538 -1.393 1.578
H13 1.685 1.265 4.511
H14 1.398 2.243 0.381
H15 -0.064 1.408 0.684
H16 2.631 0.030 0.245
H17 1.173 -0.844 0.687
H18 1.520 -0.994 -1.661
H19 1.367 2.019 -1.897
H20 1.538 0.859 -3.220
H21 2.849 1.079 -2.085
H22 -2.661 -0.091 -1.945
H23 -2.926 -1.749 -1.295
H24 -3.156 -2.263 1.258
H25 -2.812 -0.963 2.490
H26 -1.516 -1.609 1.511

Relaxed:
Positions:
C1 1.492 1.289 3.444
C2 1.261 1.322 2.260
C3 0.995 1.322 0.824
C4 1.549 0.061 0.156
C5 1.209 -0.048 -1.323
C6 1.783 1.058 -2.180
O7 -0.226 0.023 -1.500
C8 -0.921 -1.072 -1.168
O9 -0.426 -2.128 -0.855
C10 -2.399 -0.805 -1.177
S11 -2.887 -0.015 0.376
C12 -2.545 -1.362 1.523
H13 1.689 1.272 4.486
H14 1.435 2.217 0.384
H15 -0.083 1.379 0.661
H16 2.636 0.035 0.260
H17 1.161 -0.818 0.670
H18 1.538 -1.021 -1.685
H19 1.387 2.027 -1.885
H20 1.536 0.892 -3.226
H21 2.868 1.077 -2.078
H22 -2.661 -0.105 -1.966
H23 -2.935 -1.743 -1.305
H24 -3.157 -2.230 1.289
H25 -2.806 -0.991 2.511
H26 -1.494 -1.636 1.507

**Cc1ccc(C/C(=N\O)B(O)O)cc1**

381 meV higher:
Positions:
C1 1.858 -3.604 0.840
C2 1.093 -2.424 0.311
C3 -0.230 -2.234 0.475
C4 -0.999 -1.226 0.047
C5 -0.361 -0.220 -0.680
C6 -1.135 0.974 -1.191
C7 -1.114 2.091 -0.181
N8 -1.999 2.266 0.732
O9 -3.021 1.310 0.699
B10 0.033 3.169 -0.124
O11 1.007 3.120 -1.070
O12 0.052 4.133 0.831
C13 1.009 -0.326 -0.900
C14 1.724 -1.416 -0.411
H15 1.454 -4.538 0.448
H16 1.799 -3.652 1.927
H17 2.907 -3.547 0.560
H18 -0.795 -3.086 1.087
H19 -2.062 -1.151 0.234
H20 -0.672 1.338 -2.108
H21 -2.163 0.690 -1.405
H22 -3.592 1.596 1.416
H23 1.654 3.820 -0.952
H24 -0.705 4.029 1.416
H25 1.519 0.450 -1.457
H26 2.788 -1.482 -0.598

Relaxed:
Positions:
C1 1.858 -3.604 0.840
C2 1.093 -2.424 0.311
C3 -0.281 -2.312 0.531
C4 -0.999 -1.226 0.047
C5 -0.361 -0.220 -0.680
C6 -1.135 0.974 -1.191
C7 -1.114 2.091 -0.181
N8 -1.999 2.266 0.732
O9 -3.021 1.310 0.699
B10 0.033 3.169 -0.124
O11 1.007 3.120 -1.070
O12 0.052 4.133 0.831
C13 1.009 -0.326 -0.900
C14 1.724 -1.416 -0.411
H15 1.454 -4.538 0.448
H16 1.799 -3.652 1.927
H17 2.907 -3.547 0.560
H18 -0.795 -3.086 1.087
H19 -2.062 -1.151 0.234
H20 -0.672 1.338 -2.108
H21 -2.163 0.690 -1.405
H22 -3.592 1.596 1.416
H23 1.654 3.820 -0.952
H24 -0.705 4.029 1.416
H25 1.519 0.450 -1.457
H26 2.788 -1.482 -0.598

**COc1ccc([C@H]2N[C@@H]2S)cc1**

9159 meV higher:
Positions:
C1 -3.290 -1.667 -1.944
O2 -2.743 -1.919 -0.864
C3 -1.651 -1.186 -0.363
C4 -1.017 -0.225 -1.211
C5 0.056 0.147 -0.583
C6 0.838 -0.083 0.303
C7 2.057 0.847 0.939
N8 2.667 1.435 -0.119
C9 2.145 2.115 1.140
S10 2.791 2.865 2.460
C11 0.209 -0.962 1.103
C12 -1.034 -1.528 0.948
H13 -2.618 -2.049 -2.766
H14 -3.370 -0.593 -2.077
H15 -4.102 -2.319 -2.059
H16 -1.389 -0.208 -2.318
H17 0.808 0.914 -1.377
H18 2.458 0.172 1.879
H19 3.647 1.482 0.196
H20 1.163 2.723 0.776
H21 3.311 3.753 1.838
H22 0.611 -1.141 2.314
H23 -1.527 -2.417 1.564

Relaxed:
Positions:
C1 -3.294 -1.719 -1.935
O2 -2.721 -1.981 -0.669
C3 -1.581 -1.305 -0.360
C4 -0.955 -0.390 -1.200
C5 0.213 0.245 -0.779
C6 0.763 -0.021 0.468
C7 1.984 0.677 0.942
N8 2.735 1.483 -0.032
C9 2.036 2.158 1.059
S10 2.936 2.825 2.440
C11 0.126 -0.947 1.298
C12 -1.033 -1.583 0.894
H13 -2.611 -1.990 -2.742
H14 -3.572 -0.669 -2.035
H15 -4.185 -2.336 -1.992
H16 -1.354 -0.166 -2.177
H17 0.713 0.946 -1.433
H18 2.568 0.138 1.681
H19 3.724 1.437 0.187
H20 1.166 2.720 0.751
H21 3.328 3.954 1.837
H22 0.543 -1.171 2.270
H23 -1.532 -2.301 1.529